Conformers, calculated (gas phase, atoms numbered as in the SMILES, hydrogens last, ±0.1 kcal/mol)

CC(=O)c1cccc(S(=O)(=O)NCC#N)c1

{"conformer": "1", "shape": "C1-C2-C4-C5 -173°; C7-C8-S9-O10 -155°; C8-S9-N12-C13 81°; S9-N12-C13-C14 -78°", "delta_e_kcal_per_mol": 0.00}
{"conformer": "2", "shape": "C1-C2-C4-C5 0°; C7-C8-S9-O10 -7°; C8-S9-N12-C13 -65°; S9-N12-C13-C14 82°", "delta_e_kcal_per_mol": 0.58}
{"conformer": "3", "shape": "C1-C2-C4-C5 174°; C7-C8-S9-O10 21°; C8-S9-N12-C13 -102°; S9-N12-C13-C14 78°", "delta_e_kcal_per_mol": 0.77}
{"conformer": "4", "shape": "C1-C2-C4-C5 -180°; C7-C8-S9-O10 141°; C8-S9-N12-C13 84°; S9-N12-C13-C14 -171°", "delta_e_kcal_per_mol": 2.35}
{"conformer": "5", "shape": "C1-C2-C4-C5 179°; C7-C8-S9-O10 -47°; C8-S9-N12-C13 84°; S9-N12-C13-C14 -170°", "delta_e_kcal_per_mol": 2.43}

O=C/C=C/c1cccc([N+](=O)[O-])c1

{"conformer": "1", "shape": "O1-C2-C3-C4 180°; C3-C4-C5-C6 1°; C8-C9-N10-O11 180°", "delta_e_kcal_per_mol": 0.00}
{"conformer": "2", "shape": "O1-C2-C3-C4 180°; C3-C4-C5-C6 -178°; C8-C9-N10-O11 3°", "delta_e_kcal_per_mol": 0.14}
{"conformer": "3", "shape": "O1-C2-C3-C4 0°; C3-C4-C5-C6 179°; C8-C9-N10-O11 179°", "delta_e_kcal_per_mol": 1.60}
{"conformer": "4", "shape": "O1-C2-C3-C4 0°; C3-C4-C5-C6 -3°; C8-C9-N10-O11 0°", "delta_e_kcal_per_mol": 1.98}

O=C/C=C\c1cccc([N+](=O)[O-])c1

{"conformer": "1", "shape": "O1-C2-C3-C4 173°; C3-C4-C5-C6 -41°; C8-C9-N10-O11 180°", "delta_e_kcal_per_mol": 0.00}
{"conformer": "2", "shape": "O1-C2-C3-C4 -174°; C3-C4-C5-C6 -141°; C8-C9-N10-O11 -180°", "delta_e_kcal_per_mol": 0.24}

O=C(O)CNC(=O)CCl

{"conformer": "1", "shape": "O1-C2-O3-H10 0°; O1-C2-C4-N5 2°; C2-C4-N5-C6 178°; C4-N5-C6-O7 1°; N5-C6-C8-Cl9 0°", "delta_e_kcal_per_mol": 0.00}
{"conformer": "2", "shape": "O1-C2-O3-H10 -1°; O1-C2-C4-N5 5°; C2-C4-N5-C6 81°; C4-N5-C6-O7 10°; N5-C6-C8-Cl9 1°", "delta_e_kcal_per_mol": 0.79}
{"conformer": "3", "shape": "O1-C2-O3-H10 -179°; O1-C2-C4-N5 -121°; C2-C4-N5-C6 -77°; C4-N5-C6-O7 5°; N5-C6-C8-Cl9 3°; hydrogen bond O3-H···O7 1.78 Å", "delta_e_kcal_per_mol": 1.15}
{"conformer": "4", "shape": "O1-C2-O3-H10 -2°; O1-C2-C4-N5 178°; C2-C4-N5-C6 -82°; C4-N5-C6-O7 -6°; N5-C6-C8-Cl9 -5°", "delta_e_kcal_per_mol": 2.05}

COC(=O)CC(=O)/N=C/C#N

{"conformer": "1", "shape": "C1-O2-C3-O4 1°; O2-C3-C5-C6 -176°; C3-C5-C6-O7 -109°; C5-C6-N8-C9 -112°", "delta_e_kcal_per_mol": 0.00}
{"conformer": "2", "shape": "C1-O2-C3-O4 0°; O2-C3-C5-C6 31°; C3-C5-C6-O7 -123°; C5-C6-N8-C9 -128°", "delta_e_kcal_per_mol": 1.61}
{"conformer": "3", "shape": "C1-O2-C3-O4 -3°; O2-C3-C5-C6 -87°; C3-C5-C6-O7 7°; C5-C6-N8-C9 135°", "delta_e_kcal_per_mol": 1.97}

COC(=O)CC(=O)/N=C\C#N

{"conformer": "1", "shape": "C1-O2-C3-O4 0°; O2-C3-C5-C6 180°; C3-C5-C6-O7 -124°; C5-C6-N8-C9 -119°", "delta_e_kcal_per_mol": 0.00}
{"conformer": "2", "shape": "C1-O2-C3-O4 0°; O2-C3-C5-C6 174°; C3-C5-C6-O7 -120°; C5-C6-N8-C9 -119°", "delta_e_kcal_per_mol": 0.00}
{"conformer": "3", "shape": "C1-O2-C3-O4 -3°; O2-C3-C5-C6 -35°; C3-C5-C6-O7 -88°; C5-C6-N8-C9 -118°", "delta_e_kcal_per_mol": 0.24}
{"conformer": "4", "shape": "C1-O2-C3-O4 -4°; O2-C3-C5-C6 -81°; C3-C5-C6-O7 -4°; C5-C6-N8-C9 -109°", "delta_e_kcal_per_mol": 1.31}